Electron affinities of radicals (calculated, isolated molecules, 298.15 K, from a machine-learned potential, ±2 kJ/mol):

radical,anion,electron affinity (kJ/mol)
CC(=O)C(C)(C)[CH]C#N,CC(=O)C(C)(C)[CH-]C#N,194
[CH2]C(=O)C(C)(C)CBr,[CH2-]C(=O)C(C)(C)CBr,216
[CH2]C(=O)C(C)(C)CC#N,[CH2-]C(=O)C(C)(C)CC#N,232